# Heats of reaction (calculated, isolated molecules, 298.15 K, ±2 to 5 kJ/mol)

{"reaction": "CC1CCC2(C(F)F)c3[nH]ncc3C2(C#Cc2ncccn2)C1 + ClCl → CC1CC(Cl)C2(C(F)F)c3[nH]ncc3C2(C#Cc2ncccn2)C1 + Cl", "delta_h_kj_per_mol": -117}
{"reaction": "C#Cc1cc(C(F)(F)F)on1 + C → C#Cc1cc(C)on1 + FC(F)F", "delta_h_kj_per_mol": -16}
{"reaction": "CC(C)C(N)CCl + C → CC + CCC(N)CCl", "delta_h_kj_per_mol": 13}
{"reaction": "CNc1[nH]nnc1Cl + ClCl → ClCNc1[nH]nnc1Cl + Cl", "delta_h_kj_per_mol": -131}
{"reaction": "CS(=O)(=O)C1CCOCN1 + ClCl → CS(=O)(=O)C1CCOC(Cl)N1 + Cl", "delta_h_kj_per_mol": -140}
{"reaction": "O=CC(O)C(=O)OCCc1ccccc1 + O[N+](=O)[O-] → O=CC(O)C(=O)OCCc1ccccc1[N+](=O)[O-] + O", "delta_h_kj_per_mol": -113}